Distorted molecules: calculated positions (Å) and forces (eV/Å, ±0.009); atoms in the order of the SMILES, hydrogens last

## N#Cc1ccc(/C=C/[C@H]2C[C@H]2CCl)cc1

Energy above the relaxed shape: 0.624 eV

27
positions, forces
N -3.884 -0.193 -5.213 -2.821 0.235 -4.395
C -3.274 -0.264 -4.280 3.707 -0.077 5.810
C -2.481 -0.296 -3.002 -2.619 -0.970 -3.283
C -2.538 -1.459 -2.278 2.250 0.921 2.492
C -1.758 -1.482 -1.086 -0.468 -1.014 -0.369
C -1.005 -0.394 -0.626 -1.635 0.295 -2.281
C -0.297 -0.449 0.601 1.002 -0.483 1.484
C 0.085 0.607 1.335 0.583 -1.855 0.632
C 0.894 0.498 2.578 0.770 -0.170 0.232
C 1.798 -0.706 2.934 -0.596 0.663 -1.635
C 2.424 0.613 2.480 -0.597 0.113 1.300
C 3.109 0.693 1.166 -2.069 -0.881 -0.429
Cl 3.011 2.287 0.458 -0.070 1.001 -0.304
C -1.059 0.746 -1.450 1.027 1.193 0.396
C -1.779 0.803 -2.640 1.123 1.028 1.181
H -3.077 -2.298 -2.577 -0.771 -1.077 -0.483
H -1.711 -2.406 -0.507 -0.177 0.226 -0.138
H -0.058 -1.451 0.987 -0.166 0.418 -0.209
H -0.156 1.576 1.032 -0.372 1.416 -0.405
H 0.463 1.018 3.435 0.223 -0.082 -0.228
H 1.867 -0.990 3.973 0.027 -0.104 -0.132
H 1.793 -1.501 2.155 0.157 0.511 0.959
H 2.873 1.234 3.262 -0.125 -0.312 -0.280
H 4.123 0.465 1.254 1.514 -0.549 0.014
H 2.583 0.024 0.458 0.581 0.189 0.293
H -0.441 1.618 -1.157 -0.535 -0.576 -0.278
H -1.783 1.694 -3.252 0.057 -0.057 0.056

## CP(C)c1ncccc1-c1ccc(Cl)cc1

Energy above the relaxed shape: 2.860 eV

29
positions, forces
C 1.499 1.216 -1.316 0.312 0.020 -0.566
P -0.239 0.928 -1.859 1.868 -0.558 -2.255
C -0.653 2.621 -2.410 -0.374 0.129 0.550
C -0.815 0.629 -0.278 -6.867 9.228 -1.976
N -2.036 1.851 -0.047 0.977 -1.209 0.087
C -2.704 1.886 1.107 1.339 0.123 -2.609
C -2.467 1.006 2.151 0.980 -1.696 0.994
C -1.508 0.021 1.967 -1.650 1.216 1.077
C -0.817 -0.058 0.761 2.661 -5.773 3.649
C 0.179 -1.138 0.568 0.495 -1.295 1.071
C 1.217 -1.301 1.489 0.045 -0.104 -0.106
C 2.157 -2.312 1.337 0.046 0.031 -0.031
C 2.052 -3.172 0.252 -0.027 0.005 -0.002
Cl 3.219 -4.434 0.052 0.015 -0.019 0.000
C 1.024 -3.039 -0.671 0.038 0.020 -0.037
C 0.090 -2.024 -0.508 0.038 -0.005 0.104
H 1.566 2.019 -0.582 -0.081 -0.001 0.014
H 2.076 1.494 -2.198 0.116 0.017 0.053
H 1.930 0.307 -0.902 -0.020 -0.020 0.006
H -0.061 2.828 -3.302 0.077 -0.210 0.052
H -0.442 3.365 -1.645 -0.015 0.046 -0.003
H -1.708 2.678 -2.669 0.035 0.006 0.020
H -3.457 2.658 1.195 -0.052 0.096 -0.085
H -3.025 1.082 3.073 0.021 -0.043 0.036
H -1.303 -0.705 2.744 0.041 0.029 -0.111
H 1.301 -0.617 2.322 -0.016 -0.002 0.043
H 2.964 -2.431 2.043 0.031 -0.012 0.018
H 0.954 -3.725 -1.503 0.004 0.000 0.010
H -0.711 -1.917 -1.224 -0.035 -0.020 -0.003